Conformers, calculated (isolated molecules, atoms numbered as in the SMILES, hydrogens last, ±0.4 kJ/mol):

OB(O)[C@]12CCCCCC[C@@H]1CNC2:

{"conformer": "1", "shape": "H15-O1-B2-O3 179°; O1-B2-O3-H16 -168°; O1-B2-C4-C5 5°; hydrogen bond O3-H···N13 1.92 Å", "energy_above_the_lowest_kj_per_mol": 0.00}
{"conformer": "2", "shape": "H15-O1-B2-O3 180°; O1-B2-O3-H16 0°; O1-B2-C4-C5 -24°", "energy_above_the_lowest_kj_per_mol": 17.16}
{"conformer": "3", "shape": "H15-O1-B2-O3 1°; O1-B2-O3-H16 1°; O1-B2-C4-C5 164°", "energy_above_the_lowest_kj_per_mol": 29.45}
{"conformer": "4", "shape": "H15-O1-B2-O3 0°; O1-B2-O3-H16 -1°; O1-B2-C4-C5 -142°", "energy_above_the_lowest_kj_per_mol": 33.58}

OB(O)[C@]12CCCN[C@H]1COC2:

{"conformer": "1", "shape": "H13-O1-B2-O3 0°; O1-B2-O3-H14 179°; O1-B2-C4-C5 -90°; B2 on C4 axial; C12 on C4 equatorial; C10 on C9 axial; hydrogen bond O3-H···N8 2.04 Å", "energy_above_the_lowest_kj_per_mol": 0.00}
{"conformer": "2", "shape": "H13-O1-B2-O3 -1°; O1-B2-O3-H14 2°; O1-B2-C4-C5 -9°; B2 on C4 axial; C12 on C4 equatorial; C10 on C9 axial", "energy_above_the_lowest_kj_per_mol": 28.48}
{"conformer": "3", "shape": "H13-O1-B2-O3 1°; O1-B2-O3-H14 -1°; O1-B2-C4-C5 -68°; B2 on C4 equatorial; C12 on C4 axial; C10 on C9 equatorial", "energy_above_the_lowest_kj_per_mol": 28.88}
{"conformer": "4", "shape": "H13-O1-B2-O3 -1°; O1-B2-O3-H14 0°; O1-B2-C4-C5 -91°; B2 on C4 equatorial; C12 on C4 axial; C10 on C9 equatorial", "energy_above_the_lowest_kj_per_mol": 30.14}
{"conformer": "5", "shape": "H13-O1-B2-O3 -1°; O1-B2-O3-H14 -1°; O1-B2-C4-C5 -103°; B2 on C4 axial; C12 on C4 equatorial; C10 on C9 axial", "energy_above_the_lowest_kj_per_mol": 40.56}

OB(O)[C@]12CCCN[C@@H]1COC2:

{"conformer": "1", "shape": "H13-O1-B2-O3 0°; O1-B2-O3-H14 177°; O1-B2-C4-C5 -83°; B2 on C4 axial; C12 on C4 equatorial; C10 on C9 equatorial; hydrogen bond O3-H···N8 1.89 Å", "energy_above_the_lowest_kj_per_mol": 0.00}
{"conformer": "2", "shape": "H13-O1-B2-O3 -174°; O1-B2-O3-H14 -2°; O1-B2-C4-C5 -166°; B2 on C4 axial; C12 on C4 equatorial; C10 on C9 equatorial; hydrogen bond O1-H···O11 1.94 Å", "energy_above_the_lowest_kj_per_mol": 14.51}
{"conformer": "3", "shape": "H13-O1-B2-O3 179°; O1-B2-O3-H14 -2°; O1-B2-C4-C5 -66°; B2 on C4 axial; C12 on C4 equatorial; C10 on C9 equatorial; hydrogen bond N8-H···O3 2.25 Å", "energy_above_the_lowest_kj_per_mol": 25.73}
{"conformer": "4", "shape": "H13-O1-B2-O3 -3°; O1-B2-O3-H14 1°; O1-B2-C4-C5 114°; B2 on C4 axial; C12 on C4 equatorial; C10 on C9 equatorial; hydrogen bond N8-H···O1 2.27 Å", "energy_above_the_lowest_kj_per_mol": 35.91}

OB(O)[C@]12CCN[C@]13C[C@H](NCOCC1CCC1)C[C@@H]3CO2:

{"conformer": "1", "shape": "H23-O1-B2-O3 -179°; O1-B2-O3-H24 0°; O1-B2-C4-C5 -132°; C9-C10-N11-C12 164°; C10-N11-C12-O13 57°; hydrogen bond O1-H···O22 2.12 Å", "energy_above_the_lowest_kj_per_mol": 0.00}
{"conformer": "2", "shape": "H23-O1-B2-O3 1°; O1-B2-O3-H24 -176°; O1-B2-C4-C5 61°; C9-C10-N11-C12 73°; C10-N11-C12-O13 75°; hydrogen bond O3-H···O22 2.13 Å", "energy_above_the_lowest_kj_per_mol": 4.85}
{"conformer": "3", "shape": "H23-O1-B2-O3 -1°; O1-B2-O3-H24 -179°; O1-B2-C4-C5 49°; C9-C10-N11-C12 180°; C10-N11-C12-O13 -169°; hydrogen bond O3-H···O22 2.13 Å", "energy_above_the_lowest_kj_per_mol": 6.36}
{"conformer": "4", "shape": "H23-O1-B2-O3 -175°; O1-B2-O3-H24 1°; O1-B2-C4-C5 -116°; C9-C10-N11-C12 -176°; C10-N11-C12-O13 -58°; hydrogen bond O1-H···O22 2.16 Å", "energy_above_the_lowest_kj_per_mol": 15.95}
{"conformer": "5", "shape": "H23-O1-B2-O3 178°; O1-B2-O3-H24 1°; O1-B2-C4-C5 30°; C9-C10-N11-C12 80°; C10-N11-C12-O13 -79°", "energy_above_the_lowest_kj_per_mol": 29.61}

OB(O)[C@]12CCN[C@@]13C[C@H](NCOCC1CCC1)C[C@H]3CO2:

{"conformer": "1", "shape": "H23-O1-B2-O3 -179°; O1-B2-O3-H24 -1°; O1-B2-C4-C5 79°; C9-C10-N11-C12 76°; C10-N11-C12-O13 51°; hydrogen bond O1-H···N7 1.83 Å", "energy_above_the_lowest_kj_per_mol": 0.00}
{"conformer": "2", "shape": "H23-O1-B2-O3 176°; O1-B2-O3-H24 -175°; O1-B2-C4-C5 -104°; C9-C10-N11-C12 -40°; C10-N11-C12-O13 -51°; hydrogen bond O1-H···O22 2.25 Å; hydrogen bond O3-H···N7 1.88 Å; hydrogen bond N7-H···O13 2.08 Å", "energy_above_the_lowest_kj_per_mol": 3.90}
{"conformer": "3", "shape": "H23-O1-B2-O3 -180°; O1-B2-O3-H24 0°; O1-B2-C4-C5 -116°; C9-C10-N11-C12 87°; C10-N11-C12-O13 -65°; hydrogen bond O1-H···O22 2.12 Å; hydrogen bond N7-H···O3 2.22 Å", "energy_above_the_lowest_kj_per_mol": 13.59}
{"conformer": "4", "shape": "H23-O1-B2-O3 0°; O1-B2-O3-H24 -175°; O1-B2-C4-C5 54°; C9-C10-N11-C12 -180°; C10-N11-C12-O13 93°; hydrogen bond O3-H···O22 2.07 Å", "energy_above_the_lowest_kj_per_mol": 30.41}
{"conformer": "5", "shape": "H23-O1-B2-O3 -4°; O1-B2-O3-H24 1°; O1-B2-C4-C5 -5°; C9-C10-N11-C12 -39°; C10-N11-C12-O13 -73°", "energy_above_the_lowest_kj_per_mol": 56.72}

OB(O)[C@]12CCS[C@@]1(C(F)(F)F)[C@@]2(C(F)F)C(F)(F)F:

{"conformer": "1", "shape": "H21-O1-B2-O3 0°; O1-B2-O3-H22 -177°; O1-B2-C4-C5 68°; S7-C8-C9-F10 68°; C8-C13-C14-F15 -162°", "energy_above_the_lowest_kj_per_mol": 0.00}
{"conformer": "2", "shape": "H21-O1-B2-O3 5°; O1-B2-O3-H22 -180°; O1-B2-C4-C5 -67°; S7-C8-C9-F10 -63°; C8-C13-C14-F15 55°", "energy_above_the_lowest_kj_per_mol": 0.87}
{"conformer": "3", "shape": "H21-O1-B2-O3 173°; O1-B2-O3-H22 -5°; O1-B2-C4-C5 -88°; S7-C8-C9-F10 -52°; C8-C13-C14-F15 -73°", "energy_above_the_lowest_kj_per_mol": 10.04}
{"conformer": "4", "shape": "H21-O1-B2-O3 -2°; O1-B2-O3-H22 2°; O1-B2-C4-C5 53°; S7-C8-C9-F10 -51°; C8-C13-C14-F15 -174°", "energy_above_the_lowest_kj_per_mol": 11.42}